# Conformers (computed, gas phase, atoms numbered as in the SMILES, hydrogens last, ±0.4 kJ/mol)

## O=C(C=C(O)O)CCF

| conformer | shape | energy above the lowest (kJ/mol) |
| --- | --- | --- |
| 1 | O1-C2-C3-C4 0°; C3-C4-O5-H11 179°; C3-C4-O6-H12 0°; O1-C2-C7-C8 51°; C2-C7-C8-F9 67°; hydrogen bond O6-H···O1 1.47 Å | 0.0 |
| 2 | O1-C2-C3-C4 0°; C3-C4-O5-H11 0°; C3-C4-O6-H12 180°; O1-C2-C7-C8 0°; C2-C7-C8-F9 -180°; hydrogen bond O5-H···O1 1.52 Å | 1.3 |
| 3 | O1-C2-C3-C4 1°; C3-C4-O5-H11 0°; C3-C4-O6-H12 -180°; O1-C2-C7-C8 -122°; C2-C7-C8-F9 61°; hydrogen bond O5-H···O1 1.50 Å | 6.1 |
| 4 | O1-C2-C3-C4 -1°; C3-C4-O5-H11 -1°; C3-C4-O6-H12 0°; O1-C2-C7-C8 54°; C2-C7-C8-F9 67°; hydrogen bond O5-H···O1 1.53 Å | 9.3 |
| 5 | O1-C2-C3-C4 0°; C3-C4-O5-H11 0°; C3-C4-O6-H12 0°; O1-C2-C7-C8 1°; C2-C7-C8-F9 -180°; hydrogen bond O6-H···O1 1.57 Å | 10.7 |

## O=C(C=C(O)O)CCO

| conformer | shape | energy above the lowest (kJ/mol) |
| --- | --- | --- |
| 1 | O1-C2-C3-C4 0°; C3-C4-O5-H11 -180°; C3-C4-O6-H12 0°; O1-C2-C7-C8 -14°; C2-C7-C8-O9 67°; hydrogen bond O6-H···O1 1.52 Å; hydrogen bond O9-H···O1 2.10 Å | 0.0 |
| 2 | O1-C2-C3-C4 0°; C3-C4-O5-H11 0°; C3-C4-O6-H12 1°; O1-C2-C7-C8 -9°; C2-C7-C8-O9 66°; hydrogen bond O5-H···O1 1.56 Å; hydrogen bond O9-H···O1 2.12 Å | 9.3 |
| 3 | O1-C2-C3-C4 0°; C3-C4-O5-H11 0°; C3-C4-O6-H12 180°; O1-C2-C7-C8 52°; C2-C7-C8-O9 68°; hydrogen bond O5-H···O1 1.45 Å | 10.0 |
| 4 | O1-C2-C3-C4 0°; C3-C4-O5-H11 -180°; C3-C4-O6-H12 0°; O1-C2-C7-C8 5°; C2-C7-C8-O9 -179°; hydrogen bond O6-H···O1 1.51 Å | 11.4 |

## O=C(C=C(O)O)Cc1ccccc1

| conformer | shape | energy above the lowest (kJ/mol) |
| --- | --- | --- |
| 1 | O1-C2-C3-C4 0°; C3-C4-O5-H15 180°; C3-C4-O6-H16 0°; O1-C2-C7-C8 156°; C2-C7-C8-C9 102°; hydrogen bond O6-H···O1 1.46 Å | 0.0 |
| 2 | O1-C2-C3-C4 1°; C3-C4-O5-H15 180°; C3-C4-O6-H16 0°; O1-C2-C7-C8 -98°; C2-C7-C8-C9 -112°; hydrogen bond O6-H···O1 1.50 Å | 0.3 |
| 3 | O1-C2-C3-C4 -1°; C3-C4-O5-H15 -180°; C3-C4-O6-H16 0°; O1-C2-C7-C8 82°; C2-C7-C8-C9 -69°; hydrogen bond O6-H···O1 1.47 Å | 0.3 |
| 4 | O1-C2-C3-C4 0°; C3-C4-O5-H15 0°; C3-C4-O6-H16 -180°; O1-C2-C7-C8 -115°; C2-C7-C8-C9 -111°; hydrogen bond O5-H···O1 1.51 Å | 0.8 |